# Computed enthalpies of isomers (isolated molecules, 298.15 K)

## C4H5NO2S3 (±1.9 kJ/mol)

isomer: enthalpy above the lowest of these (kJ/mol)
CS(=O)(=O)c1csc(S)n1: 0
CS(=O)(=O)c1nc(S)cs1: 10

## C5H9BrO3S (±1.9 kJ/mol)

C[S@](=O)C[C@H](Br)CC(=O)O: 0
C[S@](=O)[C@H](Br)CCC(=O)O: 6
CC(=O)O[C@H](CBr)[S@](C)=O: 48
CS(=O)(=O)CC[C@H](Br)C=O: 48
COC(=O)C[C@H](Br)[S@@](C)=O: 53
COC(=O)[C@H](Br)C[S@@](C)=O: 63

## C12H19N3O2 (±3 kJ/mol)

CC(=O)c1c[nH]cc1[C@](N)(C(N)=O)C(C)(C)C: 0
CC(=O)N[C@H]1C[C@H]2C[C@]23[C@H](C(N)=O)CC[C@@H]3N1: 17
CO[C@@H]1CC[C@@H](CCc2ncnn2C=O)CC1: 110
CCc1ccncc1NC[C@]1(OC)COCN1: 172

## C11H12BrN3O3 (±1.2 kJ/mol)

C=C[C@H]1CN[C@@H]1C(=O)OCOc1cnc(Br)cn1: 0
C=C[C@H]1CN[C@H]1C(=O)OCOc1cnc(Br)cn1: 2

## C7H12F3N3S (±1 kJ/mol)

CS[C@H]1N[C@@H]2C[C@]2(NCC(F)(F)F)N1: 0
CS[C@H]1N[C@H]2C[C@@]2(NCC(F)(F)F)N1: 5

## C7H10F3OP (±0.9 kJ/mol)

CP(C)/C=C\[C@H](C=O)C(F)(F)F: 0
CP(C)/C=C/[C@H](C=O)C(F)(F)F: 1

## C15H14N5OP (±4 kJ/mol)

CP(C)c1ncccc1C(=O)Nc1nnc2ccccc2n1: 0
CP(C)c1ccc2c(NC(=O)c3ccnnc3)ccnc2n1: 23

## C8H13ClO (±0.8 kJ/mol)

Cl[C@H](CC[C@@H]1CO1)C1CC1: 0
Cl[C@H](CC[C@H]1CO1)C1CC1: 0